# Geometry of C[S@@](=O)[C@H]1CC[C@H](C2CC2)C1=O, C9H14O2S (computed, gas phase, Å, at the energy minimum)

26
C9H14O2S
H 0.749 4.075 0.192
S -0.670 2.506 1.283
C 0.490 0.170 2.116
H -0.259 -2.059 -3.278
H -0.510 0.233 2.549
C 0.613 -1.143 1.326
C 0.541 0.583 -0.284
C -0.588 -2.998 -1.287
H -0.188 3.098 -0.982
H -1.074 -0.679 0.086
C -0.669 -1.885 -2.296
C 0.009 -0.814 -0.041
H -0.990 4.399 -0.043
C 0.287 -1.783 -1.146
H -0.126 -3.925 -1.589
H -1.539 -1.246 -2.272
H 1.212 0.250 2.924
H 1.335 -1.912 -1.383
H 1.612 1.822 1.136
H 1.663 -1.416 1.198
H 0.109 -1.972 1.816
O 0.872 1.063 -1.340
H -1.407 -3.103 -0.590
C -0.219 3.632 -0.035
C 0.667 1.283 1.071
O -1.920 1.822 0.867

Rotational constants (GHz): 1.500, 0.535, 0.485